**Conformers, computed (gas phase, atoms numbered as in the SMILES, hydrogens last, ±0.4 kJ/mol)**

O=C(O)N1CCC[C@H]2COCC[C@]21OC(F)(F)F:

conformer: shape | energy above the lowest (kJ/mol)
1: O1-C2-O3-H19 0°; O1-C2-N4-C5 173°; C12-C13-O14-C15 52°; C13-O14-C15-F16 163°; C7 on C8 equatorial; O14 on C13 equatorial; N4 on C13 axial | 0.0
2: O1-C2-O3-H19 0°; O1-C2-N4-C5 168°; C12-C13-O14-C15 -35°; C13-O14-C15-F16 -51°; C7 on C8 equatorial; O14 on C13 equatorial; N4 on C13 axial | 9.6
3: O1-C2-O3-H19 -1°; O1-C2-N4-C5 -159°; C12-C13-O14-C15 -174°; C13-O14-C15-F16 -158°; C7 on C8 axial; O14 on C13 axial; N4 on C13 equatorial | 18.1
4: O1-C2-O3-H19 1°; O1-C2-N4-C5 -10°; C12-C13-O14-C15 -71°; C13-O14-C15-F16 -70°; C7 on C8 equatorial; O14 on C13 equatorial; N4 on C13 axial | 20.1

O=C(O)N1CCC[C@H]2COCC[C@@]21OC(F)(F)F:

1: O1-C2-O3-H19 0°; O1-C2-N4-C5 -171°; C12-C13-O14-C15 -58°; C13-O14-C15-F16 -165°; C7 on C8 equatorial; O14 on C13 axial; N4 on C13 equatorial | 0.0
2: O1-C2-O3-H19 -1°; O1-C2-N4-C5 7°; C12-C13-O14-C15 -58°; C13-O14-C15-F16 80°; C7 on C8 equatorial; O14 on C13 axial; N4 on C13 equatorial | 3.8
3: O1-C2-O3-H19 2°; O1-C2-N4-C5 -172°; C12-C13-O14-C15 -71°; C13-O14-C15-F16 179°; C7 on C8 equatorial; O14 on C13 axial; N4 on C13 equatorial | 9.6
4: O1-C2-O3-H19 0°; O1-C2-N4-C5 1°; C12-C13-O14-C15 -178°; C13-O14-C15-F16 155°; C7 on C8 equatorial; O14 on C13 axial; N4 on C13 equatorial | 27.6

O=C(O)N1CCCC[C@H]1NO:

1: O1-C2-O3-H12 -2°; O1-C2-N4-C5 2°; C8-C9-N10-O11 -167°; C9-N10-O11-H23 -121° | 0.0
2: O1-C2-O3-H12 2°; O1-C2-N4-C5 9°; C8-C9-N10-O11 71°; C9-N10-O11-H23 -128° | 3.1
3: O1-C2-O3-H12 0°; O1-C2-N4-C5 8°; C8-C9-N10-O11 -58°; C9-N10-O11-H23 -122° | 7.2
4: O1-C2-O3-H12 1°; O1-C2-N4-C5 -174°; C8-C9-N10-O11 -69°; C9-N10-O11-H23 126° | 10.5

O=C(O)N1CCCO[C@H](OCc2cccnc2)[C@H]2CC[C@H]21:

1: O1-C2-O3-H22 0°; O1-C2-N4-C5 -2°; O8-C9-O10-C11 70°; C9-O10-C11-C12 -80°; O10-C11-C12-C13 145° | 0.0
2: O1-C2-O3-H22 1°; O1-C2-N4-C5 -161°; O8-C9-O10-C11 70°; C9-O10-C11-C12 71°; O10-C11-C12-C13 -118° | 0.1
3: O1-C2-O3-H22 1°; O1-C2-N4-C5 -167°; O8-C9-O10-C11 63°; C9-O10-C11-C12 172°; O10-C11-C12-C13 -52° | 1.3
4: O1-C2-O3-H22 -1°; O1-C2-N4-C5 7°; O8-C9-O10-C11 65°; C9-O10-C11-C12 62°; O10-C11-C12-C13 54° | 2.3